Vibrations, computed (isolated molecules, harmonic)

**C#C[C@H](Cc1cnc(CC)s1)c1cccc2ccccc12, C19H17NS**

Frequencies (harmonic, cm-1): 14, 18, 34, 38, 76, 78, 121, 131, 135, 172, 187, 211, 246, 259, 295, 326, 354, 386, 417, 424, 438, 473, 501, 513, 530, 534, 572, 620, 624, 639, 648, 655, 663, 684, 693, 741, 760, 783, 795, 798, 804, 813, 851, 874, 878, 894, 934, 961, 972, 976, 991, 998, 1018, 1048, 1052, 1070, 1089, 1099, 1161, 1163, 1186, 1188, 1192, 1212, 1220, 1230, 1253, 1269, 1284, 1302, 1332, 1348, 1368, 1373, 1389, 1410, 1410, 1431, 1476, 1480, 1487, 1499, 1502, 1506, 1521, 1554, 1574, 1628, 1642, 1672, 2172, 3042, 3047, 3055, 3055, 3099, 3104, 3120, 3134, 3175, 3177, 3184, 3189, 3198, 3203, 3207, 3210, 3460
Zero-point energy: 191.6 kcal/mol
Entropy at 298.15 K (vibrations below 60 cm^-1 counted as 60): 585.8 J/(mol K)
Rotational constants (GHz): 0.471, 0.204, 0.182

**C#C[C@H](Cc1cnnc(CN)n1)[C@@H](Cl)c1ncco1, C12H12ClN5O**

Frequencies (harmonic, cm-1): 20, 30, 37, 41, 60, 69, 78, 133, 139, 161, 170, 192, 240, 274, 302, 316, 346, 380, 401, 430, 452, 500, 536, 554, 622, 625, 661, 671, 703, 731, 735, 768, 788, 815, 830, 867, 877, 893, 908, 919, 929, 939, 960, 996, 1017, 1066, 1076, 1098, 1109, 1122, 1131, 1149, 1164, 1210, 1225, 1242, 1256, 1286, 1292, 1317, 1344, 1366, 1386, 1390, 1402, 1412, 1445, 1485, 1487, 1557, 1577, 1598, 1623, 1671, 2174, 3053, 3064, 3074, 3128, 3130, 3144, 3196, 3278, 3309, 3457, 3505, 3591
Zero-point energy: 146.8 kcal/mol
Entropy at 298.15 K (vibrations below 60 cm^-1 counted as 60): 576.8 J/(mol K)
Rotational constants (GHz): 0.549, 0.234, 0.212

**C#C[C@H](Cc1ncn[nH]1)[C@H]([C@H]1C[C@H]1/C=N\O)[Si](C)(C)C, C14H22N4OSi**

Frequencies (harmonic, cm-1): 18, 25, 36, 37, 48, 68, 84, 107, 125, 138, 144, 153, 171, 191, 197, 201, 210, 225, 230, 238, 257, 268, 310, 334, 344, 348, 402, 414, 457, 520, 564, 589, 627, 640, 650, 655, 665, 680, 687, 693, 700, 706, 714, 766, 774, 786, 830, 853, 857, 865, 868, 879, 898, 908, 919, 926, 973, 976, 985, 1008, 1040, 1056, 1067, 1086, 1128, 1134, 1148, 1198, 1208, 1209, 1216, 1239, 1259, 1275, 1284, 1288, 1297, 1304, 1320, 1326, 1346, 1357, 1388, 1414, 1428, 1436, 1458, 1461, 1464, 1470, 1474, 1478, 1480, 1497, 1518, 1591, 1710, 2167, 3023, 3027, 3027, 3038, 3053, 3063, 3104, 3104, 3106, 3106, 3110, 3125, 3125, 3130, 3150, 3163, 3215, 3226, 3273, 3459, 3668, 3847
Zero-point energy: 216.3 kcal/mol
Entropy at 298.15 K (vibrations below 60 cm^-1 counted as 60): 662.9 J/(mol K)
Rotational constants (GHz): 0.345, 0.265, 0.202